## Conformers, calculated (gas phase, atoms numbered as in the SMILES, hydrogens last, from a machine-learned potential, ±0.004 eV)

### O=C(Cc1ccco1)SCC1CC1

conformer: shape | relative energy (eV)
1: O1-C2-C3-C4 158°; C2-C3-C4-C5 103°; O1-C2-S9-C10 1°; C2-S9-C10-C11 80°; S9-C10-C11-C12 81° | 0.000
2: O1-C2-C3-C4 45°; C2-C3-C4-C5 -103°; O1-C2-S9-C10 3°; C2-S9-C10-C11 79°; S9-C10-C11-C12 81° | 0.041
3: O1-C2-C3-C4 82°; C2-C3-C4-C5 -67°; O1-C2-S9-C10 -1°; C2-S9-C10-C11 79°; S9-C10-C11-C12 80° | 0.050
4: O1-C2-C3-C4 92°; C2-C3-C4-C5 -87°; O1-C2-S9-C10 -2°; C2-S9-C10-C11 178°; S9-C10-C11-C12 -81° | 0.071
5: O1-C2-C3-C4 85°; C2-C3-C4-C5 -60°; O1-C2-S9-C10 -1°; C2-S9-C10-C11 180°; S9-C10-C11-C12 152° | 0.079

### NC(=O)c1cccc(/C=C/CC(F)(F)F)c1

1: H17-N1-C2-O3 160°; N1-C2-C4-C5 -21°; C7-C8-C9-C10 169°; C9-C10-C11-C12 117°; C10-C11-C12-F13 177° | 0.000
2: H17-N1-C2-O3 9°; N1-C2-C4-C5 -21°; C7-C8-C9-C10 8°; C9-C10-C11-C12 -119°; C10-C11-C12-F13 61° | 0.000
3: H17-N1-C2-O3 -160°; N1-C2-C4-C5 19°; C7-C8-C9-C10 -14°; C9-C10-C11-C12 -120°; C10-C11-C12-F13 -178° | 0.001
4: H17-N1-C2-O3 9°; N1-C2-C4-C5 158°; C7-C8-C9-C10 164°; C9-C10-C11-C12 -118°; C10-C11-C12-F13 -178° | 0.003
5: H17-N1-C2-O3 -160°; N1-C2-C4-C5 16°; C7-C8-C9-C10 164°; C9-C10-C11-C12 116°; C10-C11-C12-F13 -62° | 0.006

### O=S(=O)(OCF)c1ccccc1

1: O1-S2-O4-C5 -155°; S2-O4-C5-F6 -79°; O1-S2-C7-C8 -26° | 0.000
2: O1-S2-O4-C5 -163°; S2-O4-C5-F6 92°; O1-S2-C7-C8 143° | 0.083
3: O1-S2-O4-C5 25°; S2-O4-C5-F6 80°; O1-S2-C7-C8 -155° | 0.087
4: O1-S2-O4-C5 -58°; S2-O4-C5-F6 96°; O1-S2-C7-C8 156° | 0.109

### COC(=O)CC(=O)NCC1CCC1

1: C1-O2-C3-O4 -1°; O2-C3-C5-C6 145°; C3-C5-C6-O7 -151°; C5-C6-N8-C9 -178°; C6-N8-C9-C10 81°; hydrogen bond N8-H···O4 1.99 Å | 0.000
2: C1-O2-C3-O4 -1°; O2-C3-C5-C6 144°; C3-C5-C6-O7 -158°; C5-C6-N8-C9 177°; C6-N8-C9-C10 -81°; hydrogen bond N8-H···O4 1.98 Å | 0.006
3: C1-O2-C3-O4 0°; O2-C3-C5-C6 -173°; C3-C5-C6-O7 177°; C5-C6-N8-C9 -177°; C6-N8-C9-C10 80°; hydrogen bond N8-H···O4 1.93 Å | 0.011
4: C1-O2-C3-O4 1°; O2-C3-C5-C6 -157°; C3-C5-C6-O7 160°; C5-C6-N8-C9 -179°; C6-N8-C9-C10 155°; hydrogen bond N8-H···O4 1.95 Å | 0.028
5: C1-O2-C3-O4 1°; O2-C3-C5-C6 -158°; C3-C5-C6-O7 163°; C5-C6-N8-C9 -178°; C6-N8-C9-C10 154°; hydrogen bond N8-H···O4 1.95 Å | 0.033

### OCC[C@@H](O)Cc1cccs1

1: H12-O1-C2-C3 49°; O1-C2-C3-C4 -75°; C2-C3-C4-O5 57°; C3-C4-O5-H18 -179°; C3-C4-C6-C7 177°; hydrogen bond O1-H···O5 1.99 Å | 0.000
2: H12-O1-C2-C3 -46°; O1-C2-C3-C4 71°; C2-C3-C4-O5 -55°; C3-C4-O5-H18 173°; C3-C4-C6-C7 -178°; hydrogen bond O1-H···O5 1.97 Å | 0.018
3: H12-O1-C2-C3 -76°; O1-C2-C3-C4 51°; C2-C3-C4-O5 47°; C3-C4-O5-H18 171°; C3-C4-C6-C7 -178° | 0.035
4: H12-O1-C2-C3 176°; O1-C2-C3-C4 -64°; C2-C3-C4-O5 69°; C3-C4-O5-H18 -38°; C3-C4-C6-C7 -52°; hydrogen bond O5-H···O1 1.95 Å | 0.040
5: H12-O1-C2-C3 47°; O1-C2-C3-C4 -74°; C2-C3-C4-O5 60°; C3-C4-O5-H18 -176°; C3-C4-C6-C7 63°; hydrogen bond O1-H···O5 2.00 Å | 0.051

### COc1ccc(CC(=O)C=[N+]=[N-])cc1

1: C1-O2-C3-C4 179°; C5-C6-C7-C8 93°; C6-C7-C8-O9 171°; C7-C8-C10-N11 -179° | 0.000
2: C1-O2-C3-C4 179°; C5-C6-C7-C8 119°; C6-C7-C8-O9 100°; C7-C8-C10-N11 -2° | 0.044
3: C1-O2-C3-C4 1°; C5-C6-C7-C8 -77°; C6-C7-C8-O9 5°; C7-C8-C10-N11 0° | 0.126